## Calculated conformers (gas phase, atoms numbered as in the SMILES, hydrogens last, ±0.4 kJ/mol)

### C=C[C@@H](S/C=C\COC)c1ccc(C)cc1

conformer: shape | energy above the lowest (kJ/mol)
1: C1-C2-C3-S4 8°; C2-C3-S4-C5 70°; C3-S4-C5-C6 133°; C5-C6-C7-O8 -125°; C6-C7-O8-C9 72° | 0.0
2: C1-C2-C3-S4 114°; C2-C3-S4-C5 -63°; C3-S4-C5-C6 -150°; C5-C6-C7-O8 144°; C6-C7-O8-C9 178° | 1.5
3: C1-C2-C3-S4 114°; C2-C3-S4-C5 -62°; C3-S4-C5-C6 -149°; C5-C6-C7-O8 143°; C6-C7-O8-C9 177° | 1.5
4: C1-C2-C3-S4 116°; C2-C3-S4-C5 -62°; C3-S4-C5-C6 -180°; C5-C6-C7-O8 -117°; C6-C7-O8-C9 69° | 2.5
5: C1-C2-C3-S4 110°; C2-C3-S4-C5 175°; C3-S4-C5-C6 149°; C5-C6-C7-O8 -144°; C6-C7-O8-C9 -178° | 3.7

### C=C[C@@H](S/C=C/COC)c1ccc(N)cc1

1: C1-C2-C3-S4 110°; C2-C3-S4-C5 173°; C3-S4-C5-C6 147°; C5-C6-C7-O8 124°; C6-C7-O8-C9 -70° | 0.0
2: C1-C2-C3-S4 -8°; C2-C3-S4-C5 -66°; C3-S4-C5-C6 155°; C5-C6-C7-O8 121°; C6-C7-O8-C9 -69° | 0.6
3: C1-C2-C3-S4 111°; C2-C3-S4-C5 -61°; C3-S4-C5-C6 147°; C5-C6-C7-O8 2°; C6-C7-O8-C9 179° | 2.0
4: C1-C2-C3-S4 -7°; C2-C3-S4-C5 -66°; C3-S4-C5-C6 168°; C5-C6-C7-O8 -117°; C6-C7-O8-C9 69° | 2.3
5: C1-C2-C3-S4 110°; C2-C3-S4-C5 175°; C3-S4-C5-C6 147°; C5-C6-C7-O8 4°; C6-C7-O8-C9 -179° | 2.8

### C=C[C@@H](S/C=C/COC)c1ccco1

1: C1-C2-C3-S4 111°; C2-C3-S4-C5 -64°; C3-S4-C5-C6 -150°; C5-C6-C7-O8 115°; C6-C7-O8-C9 -71° | 0.0
2: C1-C2-C3-S4 116°; C2-C3-S4-C5 67°; C3-S4-C5-C6 -141°; C5-C6-C7-O8 -4°; C6-C7-O8-C9 180° | 1.0
3: C1-C2-C3-S4 105°; C2-C3-S4-C5 170°; C3-S4-C5-C6 -138°; C5-C6-C7-O8 -1°; C6-C7-O8-C9 180° | 2.0
4: C1-C2-C3-S4 114°; C2-C3-S4-C5 -63°; C3-S4-C5-C6 152°; C5-C6-C7-O8 127°; C6-C7-O8-C9 177° | 3.3